Tautomeric equilibria, calculated (isolated molecules, 298.15 K, from a machine-learned potential, ±0.4 kcal/mol):

tautomer A	tautomer B	ΔH (A to B) (kcal/mol)	ΔG (A to B) (kcal/mol)
C=CCC(=O)C=[N+]=[N-]	C=CC=C(O)C=[N+]=[N-]	10.0	9.6
C=CCC(=O)C=[N+]=[N-]	CC=CC(=O)C=[N+]=[N-]	-4.1	-4.7
C=CCCC(=O)C=[N+]=[N-]	C=CCC=C(O)C=[N+]=[N-]	14.3	14.5
CC#CCC(=O)C=[N+]=[N-]	CC#CC=C(O)C=[N+]=[N-]	8.6	8.8